**Conformers, calculated (isolated molecules, atoms numbered as in the SMILES, hydrogens last, from a machine-learned potential, ±0.4 kJ/mol)**

**C=CO[C@@H](/C=C\CF)SC**

conformer,shape,ΔE (kJ/mol)
1,C1-C2-O3-C4 -5°; C2-O3-C4-C5 77°; O3-C4-C5-C6 -162°; C5-C6-C7-F8 134°; O3-C4-S9-C10 62°,0.00
2,C1-C2-O3-C4 3°; C2-O3-C4-C5 160°; O3-C4-C5-C6 -162°; C5-C6-C7-F8 141°; O3-C4-S9-C10 -70°,0.42
3,C1-C2-O3-C4 -1°; C2-O3-C4-C5 81°; O3-C4-C5-C6 -145°; C5-C6-C7-F8 9°; O3-C4-S9-C10 65°,4.49
4,C1-C2-O3-C4 -170°; C2-O3-C4-C5 75°; O3-C4-C5-C6 31°; C5-C6-C7-F8 165°; O3-C4-S9-C10 64°,5.10
5,C1-C2-O3-C4 6°; C2-O3-C4-C5 160°; O3-C4-C5-C6 -138°; C5-C6-C7-F8 -3°; O3-C4-S9-C10 175°,8.02

**C=CO[C@@H](/C=C\CF)c1ccccc1**

conformer,shape,ΔE (kJ/mol)
1,C1-C2-O3-C4 5°; C2-O3-C4-C5 164°; O3-C4-C5-C6 -126°; C5-C6-C7-F8 -84°; O3-C4-C9-C10 160°,0.00
2,C1-C2-O3-C4 4°; C2-O3-C4-C5 166°; O3-C4-C5-C6 -138°; C5-C6-C7-F8 137°; O3-C4-C9-C10 -32°,0.36
3,C1-C2-O3-C4 1°; C2-O3-C4-C5 77°; O3-C4-C5-C6 -138°; C5-C6-C7-F8 -5°; O3-C4-C9-C10 150°,2.89
4,C1-C2-O3-C4 -2°; C2-O3-C4-C5 73°; O3-C4-C5-C6 -166°; C5-C6-C7-F8 138°; O3-C4-C9-C10 -70°,3.97
5,C1-C2-O3-C4 -6°; C2-O3-C4-C5 79°; O3-C4-C5-C6 18°; C5-C6-C7-F8 167°; O3-C4-C9-C10 137°,5.75

**C=CO[C@@H](/C=C\CF)c1cccs1**

conformer,shape,ΔE (kJ/mol)
1,C1-C2-O3-C4 2°; C2-O3-C4-C5 165°; O3-C4-C5-C6 -153°; C5-C6-C7-F8 144°; O3-C4-C9-C10 141°,0.00
2,C1-C2-O3-C4 2°; C2-O3-C4-C5 164°; O3-C4-C5-C6 -143°; C5-C6-C7-F8 -4°; O3-C4-C9-C10 147°,0.26
3,C1-C2-O3-C4 -7°; C2-O3-C4-C5 75°; O3-C4-C5-C6 30°; C5-C6-C7-F8 160°; O3-C4-C9-C10 -110°,0.32
4,C1-C2-O3-C4 -6°; C2-O3-C4-C5 77°; O3-C4-C5-C6 23°; C5-C6-C7-F8 166°; O3-C4-C9-C10 89°,1.32
5,C1-C2-O3-C4 2°; C2-O3-C4-C5 164°; O3-C4-C5-C6 9°; C5-C6-C7-F8 173°; O3-C4-C9-C10 139°,2.06

**C=CO[C@@H](/C=C/CF)c1ccncc1**

conformer,shape,ΔE (kJ/mol)
1,C1-C2-O3-C4 3°; C2-O3-C4-C5 165°; O3-C4-C5-C6 -1°; C5-C6-C7-F8 0°; O3-C4-C9-C10 152°,0.00
2,C1-C2-O3-C4 -8°; C2-O3-C4-C5 82°; O3-C4-C5-C6 5°; C5-C6-C7-F8 121°; O3-C4-C9-C10 156°,5.25
3,C1-C2-O3-C4 -8°; C2-O3-C4-C5 82°; O3-C4-C5-C6 5°; C5-C6-C7-F8 -1°; O3-C4-C9-C10 85°,5.53
4,C1-C2-O3-C4 -2°; C2-O3-C4-C5 80°; O3-C4-C5-C6 124°; C5-C6-C7-F8 -2°; O3-C4-C9-C10 147°,5.74
5,C1-C2-O3-C4 174°; C2-O3-C4-C5 166°; O3-C4-C5-C6 130°; C5-C6-C7-F8 -120°; O3-C4-C9-C10 150°,7.02